Relaxed molecules, calculated positions (Å). Atoms in the order of the SMILES, hydrogens last

atom	x (Å)	y (Å)	z (Å)
C1	-1.587	0.777	-3.524
C2	-1.619	1.400	-2.346
O3	-1.090	0.995	-1.165
C4	-0.425	-0.260	-1.145
C5	-0.206	-0.645	0.287
C6	-0.504	0.130	1.334
C7	-0.265	-0.233	2.710
C8	-0.508	0.428	3.878
C9	-0.058	-0.426	4.931
C10	0.424	-1.539	4.326
O11	0.308	-1.442	2.976
C12	0.910	-0.211	-1.864
C13	1.317	-1.252	-2.589
C14	1.734	1.017	-1.643
H15	-1.085	-0.161	-3.691
H16	-2.080	1.251	-4.359
H17	-2.112	2.353	-2.219
H18	-1.063	-1.010	-1.626
H19	0.255	-1.613	0.436
H20	-0.960	1.099	1.177
H21	-0.953	1.404	3.965
H22	-0.088	-0.238	5.990
H23	0.864	-2.447	4.695
H24	0.683	-2.118	-2.737
H25	2.295	-1.268	-3.049
H26	1.853	1.214	-0.576
H27	1.246	1.889	-2.079
H28	2.717	0.906	-2.093

Bonds of each atom but hydrogen, with their lengths:
C1: C2 1.333, H15 1.077, H16 1.079
C2: C1 1.333, O3 1.356, H17 1.080
O3: C2 1.356, C4 1.420
C4: O3 1.420, C5 1.499, C12 1.517, H18 1.096
C5: C4 1.499, C6 1.336, H19 1.082
C6: C5 1.336, C7 1.443, H20 1.082
C7: C6 1.443, C8 1.364, O11 1.364
C8: C7 1.364, C9 1.429, H21 1.076
C9: C8 1.429, C10 1.355, H22 1.076
C10: C9 1.355, O11 1.358, H23 1.074
O11: C7 1.364, C10 1.358
C12: C4 1.517, C13 1.332, C14 1.495
C13: C12 1.332, H24 1.083, H25 1.081
C14: C12 1.495, H26 1.092, H27 1.090, H28 1.087

Double bonds: C1=C2, C5=C6, C12=C13
Aromatic bonds: C7:C8, C7:O11, C8:C9, C9:C10, C10:O11

SMILES: C=CO[C@H](/C=C/c1ccco1)C(=C)C

---

atom	x (Å)	y (Å)	z (Å)
O1	-0.963	1.929	-1.795
C2	-1.605	1.928	-0.780
O3	-2.885	2.329	-0.706
C4	-1.079	1.523	0.578
N5	0.238	0.951	0.502
C6	0.322	-0.403	0.251
O7	-0.638	-1.154	0.312
N8	1.586	-0.846	-0.055
C9	1.755	-2.277	-0.161
O10	1.532	-2.964	1.043
H11	-3.145	2.590	-1.599
H12	-1.754	0.790	1.012
H13	-1.078	2.404	1.219
H14	0.911	1.506	-0.002
H15	2.348	-0.327	0.346
H16	1.079	-2.629	-0.938
H17	2.782	-2.472	-0.454
H18	0.591	-2.879	1.222

Bonds of each atom but hydrogen, with their lengths:
O1: C2 1.201
C2: O1 1.201, O3 1.343, C4 1.512
O3: C2 1.343, H11 0.966
C4: C2 1.512, N5 1.438, H12 1.087, H13 1.090
N5: C4 1.438, C6 1.380, H14 1.007
C6: N5 1.380, O7 1.220, N8 1.374
O7: C6 1.220
N8: C6 1.374, C9 1.445, H15 1.005
C9: N8 1.445, O10 1.404, H16 1.088, H17 1.086
O10: C9 1.404, H18 0.962

Double bonds: O1=C2, C6=O7

SMILES: O=C(O)CNC(=O)NCO